Conformers (calculated, isolated molecules, atoms numbered as in the SMILES, hydrogens last, ±0.4 kJ/mol)

CC(C)(C)[C@H]1C[C@H](N)[C@H]2CCCCC[C@@H]21:

| conformer | shape | energy above the lowest (kJ/mol) |
| --- | --- | --- |
| 1 | C1-C2-C5-C6 -56°; C6-C7-N8-H29 179° | 0.0 |
| 2 | C1-C2-C5-C6 -175°; C6-C7-N8-H29 178° | 2.1 |
| 3 | C1-C2-C5-C6 66°; C6-C7-N8-H29 -180° | 10.2 |

CC(C)(C)[C@H]1C[C@@H](N)[C@H]2CCCCC[C@H]21:

| conformer | shape | energy above the lowest (kJ/mol) |
| --- | --- | --- |
| 1 | C1-C2-C5-C6 -40°; C6-C7-N8-H29 -54° | 0.0 |
| 2 | C1-C2-C5-C6 71°; C6-C7-N8-H29 -64° | 5.8 |
| 3 | C1-C2-C5-C6 -63°; C6-C7-N8-H29 -57° | 10.5 |
| 4 | C1-C2-C5-C6 -172°; C6-C7-N8-H29 -171° | 11.2 |
| 5 | C1-C2-C5-C6 -173°; C6-C7-N8-H29 -64° | 12.9 |

CC(C)(C)[C@H]1C[C@H](N)C[C@H]2CCN[C@H]21:

| conformer | shape | energy above the lowest (kJ/mol) |
| --- | --- | --- |
| 1 | C1-C2-C5-C6 -50°; C6-C7-N8-H28 62°; C2 on C5 equatorial; N8 on C7 axial; C11 on C10 equatorial; N13 on C14 axial | 0.0 |
| 2 | C1-C2-C5-C6 -171°; C6-C7-N8-H28 174°; C2 on C5 equatorial; N8 on C7 axial; C11 on C10 equatorial; N13 on C14 axial | 3.2 |
| 3 | C1-C2-C5-C6 48°; C6-C7-N8-H28 56° | 10.8 |
| 4 | C1-C2-C5-C6 49°; C6-C7-N8-H28 -58° | 11.8 |
| 5 | C1-C2-C5-C6 176°; C6-C7-N8-H28 55° | 14.4 |

CC(C)(C)[C@H]1C[C@H](N)C[C@H]2CCN[C@@H]21:

| conformer | shape | energy above the lowest (kJ/mol) |
| --- | --- | --- |
| 1 | C1-C2-C5-C6 -77°; C6-C7-N8-H28 176°; C2 on C5 equatorial; N8 on C7 axial; C11 on C10 equatorial; N13 on C14 equatorial | 0.0 |
| 2 | C1-C2-C5-C6 44°; C6-C7-N8-H28 60°; C2 on C5 equatorial; N8 on C7 axial; C11 on C10 equatorial; N13 on C14 equatorial | 3.5 |
| 3 | C1-C2-C5-C6 -52°; C6-C7-N8-H28 68° | 18.3 |